## Electron affinities of radicals (computed, gas phase, 298.15 K, ±0.6 kcal/mol)

radical: anion | electron affinity (kcal/mol)
C=CCOc1cccc(C([O])=O)c1: C=CCOc1cccc(C(=O)[O-])c1 | 84.1